Dissociation curves (computed, isolated molecules, molecules kept rigid in the shapes that they have in contact, zero with the same shapes far apart, ±0.1 kcal/mol)

C#CC/C=C/O and NC=O, H···O:

distance (Å)  interaction energy (kcal/mol)
1.39          -4.3
1.59          -10.7
1.79          -12.1
1.99          -11.3
2.19          -9.8
2.49          -7.4
2.79          -5.4
3.29          -3.2
3.79          -1.9
4.79          -0.8
5.79          -0.4
7.79          -0.2

CC(C)=O and C1CCOC1, C···O:

distance (Å)  interaction energy (kcal/mol)
2.55          -3.3
2.75          -5.7
2.95          -6.2
3.15          -5.9
3.35          -5.2
3.65          -4.1
3.95          -3.1
4.45          -2.0
4.95          -1.3
5.95          -0.6
6.95          -0.3
8.95          -0.1